**Reaction enthalpies from bond strengths, calculated (isolated molecules, 298.15 K, bond dissociation enthalpies in kcal/mol, machine-learned potential, ±0.5 kcal/mol)**

COc1ncc(C(C)=O)cn1 + F -> CF + COc1ncc(C=O)cn1; broken C-C in COc1ncc(C(C)=O)cn1 85.4, F-H in F 136.3; formed C-F in CF 110.3, C-H in COc1ncc(C=O)cn1 90.7; ΔH 221.7 - 201.0 = 20.7 kcal/mol

COc1ncc(CO)cn1 + S -> OCc1cnc(S)nc1 + CO; broken C-O in COc1ncc(CO)cn1 107.7, S-H in S 90.9; formed C-S in OCc1cnc(S)nc1 87.4, O-H in CO 104.7; ΔH 198.6 - 192.1 = 6.5 kcal/mol

COc1ncc(Cl)cn1 + F -> Fc1ncc(Cl)cn1 + CO; broken C-O in COc1ncc(Cl)cn1 107.9, F-H in F 136.3; formed C-F in Fc1ncc(Cl)cn1 129.3, O-H in CO 104.7; ΔH 244.2 - 234.0 = 10.2 kcal/mol